**Calculated conformers (gas phase, atoms numbered as in the SMILES, hydrogens last, from a machine-learned potential, ±0.004 eV)**

O=C1CCCCN1C1CC1

| conformer | shape | ΔE (eV) |
| --- | --- | --- |
| 1 | C6-N7-C8-C9 -135° | 0.000 |
| 2 | C6-N7-C8-C9 127° | 0.035 |
| 3 | C6-N7-C8-C9 -64° | 0.100 |
| 4 | C6-N7-C8-C9 60° | 0.130 |

O=C1CCCCN1Cl

| conformer | shape | ΔE (eV) |
| --- | --- | --- |
| 1 | differs in other angles | 0.000 |
| 2 | differs in other angles | 0.137 |

O=C1CCCCN1F

| conformer | shape | ΔE (eV) |
| --- | --- | --- |
| 1 | differs in other angles | 0.000 |
| 2 | differs in other angles | 0.158 |